Bonds broken and formed (computed, gas phase, 298.15 K, bond dissociation enthalpies in kcal/mol, ±0.5 kcal/mol)

C=C(C(N)=O)C1CO1 + ClCl (chlorine) → C=C(C(N)=O)C1(Cl)CO1 + Cl (hydrogen chloride)
Broken: C-H in C=C(C(N)=O)C1CO1 93.1, Cl-Cl in ClCl (chlorine) 57.8
Formed: C-Cl in C=C(C(N)=O)C1(Cl)CO1 77.7, H-Cl in Cl (hydrogen chloride) 103.0
ΔH = 150.9 - 180.7 = -29.8 kcal/mol

CC(=O)OC=CCOO + ClCl (chlorine) → O=C(CCl)OC=CCOO + Cl (hydrogen chloride)
Broken: C-H in CC(=O)OC=CCOO 98.3, Cl-Cl in ClCl (chlorine) 57.8
Formed: C-Cl in O=C(CCl)OC=CCOO 75.4, H-Cl in Cl (hydrogen chloride) 103.0
ΔH = 156.1 - 178.4 = -22.3 kcal/mol